## Proton affinities, computed (gas phase, 298.15 K, ±0.5 kcal/mol)

### C=C(C)CN(C)C=O

ion formed	atom	proton affinity (kcal/mol)
C=C(C)CN(C)C=[OH+]	O	213.5

### CN(C)CCCl

ion formed	atom	proton affinity (kcal/mol)
C[NH+](C)CCCl	N	227.6

### COCN=CCF

ion formed	atom	proton affinity (kcal/mol)
COC[NH+]=CCF	N	219.7
C[OH+]CN=CCF	O	195.2

### COC(=O)C=CC(F)F

ion formed	atom	proton affinity (kcal/mol)
COC(=[OH+])C=CC(F)F	O	193.1
C[OH+]C(=O)C=CC(F)F	O	174.4

### CC(C)CC(C)C#N

ion formed	atom	proton affinity (kcal/mol)
CC(C)CC(C)C#[NH+]	N	194.0